Tautomeric equilibria (calculated, isolated molecules, 298.15 K, from a machine-learned potential, ±2 kJ/mol)

| tautomer A | tautomer B | ΔH (A to B) (kJ/mol) | ΔG (A to B) (kJ/mol) | B at equilibrium (%) |
| --- | --- | --- | --- | --- |
| C=C(C)C=C(S)OCc1ccco1 | C=C(C)CC(=S)OCc1ccco1 | -55 | -52 | >99 |
| C=C(C)COC(S)=CCCO | C=C(C)COC(=S)CCCO | -63 | -57 | >99 |
| C=C(C)COC(=S)CNC(=C)O | C=C(C)COC(=S)CNC(C)=O | -112 | -118 | >99 |
| C=C(C)COC(=S)CN=C(C)O | C=C(C)COC(=S)CNC(C)=O | -62 | -66 | >99 |
| C=C(C)COC(S)=CNC(=C)O | C=C(C)COC(=S)CNC(C)=O | -157 | -159 | >99 |
| C=C(C)COC(S)=CNC(C)=O | C=C(C)COC(=S)CNC(C)=O | -49 | -48 | >99 |